A distorted molecule: calculated positions (Å), relaxed positions (Å), forces (eV/Å, ±0.009) and work on the way back, half of force times distance (eV); atoms in the order of the SMILES, hydrogens last

# COCC(=O)c1ccc(F)cc1

atom  x (Å)  y (Å)  z (Å)  x0 (Å)  y0 (Å)  z0 (Å)  Fx (eV/Å)  Fy (eV/Å)  Fz (eV/Å)  work (eV)
C1    0.50   -1.95  -2.14  0.46    -1.92   -2.11   -2.69      3.30       -0.28      0.10
O2    -0.04  -2.15  -0.89  -0.07   -2.25   -0.84   -1.07      -0.93      2.26       0.12
C3    -1.34  -1.63  -0.69  -1.36   -1.70   -0.66   0.09       -3.45      1.38       0.14
C4    -1.42  -0.20  -0.65  -1.38   -0.18   -0.60   3.33       2.04       2.96       0.16
O5    -2.12  0.45   -1.34  -2.20   0.43    -1.25   -2.09      1.28       -1.80      -0.01
C6    -0.43  0.51   0.33   -0.42   0.54    0.29    -2.28      0.35       -1.82      0.03
C7    -0.42  1.90   0.29   -0.40   1.93    0.24    -0.03      1.87       -1.82      0.07
C8    0.51   2.65   1.02   0.46    2.66    1.06    -2.28      0.07       -1.17      0.03
C9    1.25   1.94   1.89   1.28    1.96    1.93    2.60       0.44       2.12       0.09
F10   2.11   2.64   2.72   2.10    2.65    2.73    -0.59      -0.45      -0.62      0.00
C11   1.29   0.58   1.99   1.27    0.58    2.01    -1.44      -1.02      -0.56      0.01
C12   0.37   -0.15  1.18   0.42    -0.13   1.18    2.52       -2.71      2.13       0.04
H13   -0.23  -2.25  -2.89  -0.20   -2.27   -2.91   0.29       -0.34      -0.55      0.01
H14   1.40   -2.43  -2.15  1.42    -2.41   -2.19   2.44       -1.39      -0.47      0.02
H15   0.62   -0.85  -2.19  0.60    -0.84   -2.22   0.50       -0.43      -0.81      0.01
H16   -1.70  -2.11  0.29   -1.73   -2.10   0.29    0.44       0.88       -1.40      0.00
H17   -2.01  -1.91  -1.47  -2.04   -1.99   -1.46   -0.57      -0.72      -0.79      0.03
H18   -1.04  2.45   -0.50  -1.06   2.44    -0.45   0.67       -0.99      1.29       0.03
H19   0.53   3.72   0.97   0.50    3.74    1.03    0.18       0.17       0.01       0.00
H20   1.92   0.13   2.74   1.93    0.08    2.71    0.09       -0.23      -0.06      0.01
H21   0.39   -1.31  1.22   0.42    -1.21   1.22    -0.10      2.25       -0.01      0.11

Sum of the work: 0.99 eV. Energy above the relaxed shape: 1.04 eV